Bond dissociation enthalpies (computed, gas phase, 298.15 K, some bonds left out, ±1.9 kJ/mol):

**C#CC1CCN(C=C)C1**

bond: radicals formed, bond dissociation enthalpy (kJ/mol)
C-H: C#C[C]1CCN(C=C)C1 + hydrogen atom ([H]), 359.6
C-H: C#CC1C[CH]N(C=C)C1 + hydrogen atom ([H]), 373.2
C-H: C#CC1[CH]N(C=C)CC1 + hydrogen atom ([H]), 376.1
C-N: C#CC1CC[N]C1 + vinyl radical ([CH]=C), 395.6
C-H: C#CC1[CH]CN(C=C)C1 + hydrogen atom ([H]), 415.1
C-H: C#CC1CCN([C]=C)C1 + hydrogen atom ([H]), 446.2
C-H: [CH]=CN1CCC(C#C)C1 + hydrogen atom ([H]), 473.0
C-C: [C]#C + C=CN1C[CH]CC1, 512.3
C-H: [C]#CC1CCN(C=C)C1 + hydrogen atom ([H]), 558.1

**C#CC1CCN(C=O)C1**

C-H: C#C[C]1CCN(C=O)C1 + hydrogen atom ([H]), 364.9
C-N: C#CC1CC[N]C1 + formyl radical ([CH]=O), 383.0
C-H: C#CC1C[CH]N(C=O)C1 + hydrogen atom ([H]), 383.5
C-H: C#CC1[CH]N(C=O)CC1 + hydrogen atom ([H]), 386.2
C-H: C#CC1CCN([C]=O)C1 + hydrogen atom ([H]), 393.2
C-H: C#CC1[CH]CN(C=O)C1 + hydrogen atom ([H]), 420.0
C-C: [C]#C + O=CN1C[CH]CC1, 515.3
C-H: [C]#CC1CCN(C=O)C1 + hydrogen atom ([H]), 559.0

**C#CC1CCN(CC)C1**

C-N: C#CC1CC[N]C1 + ethyl radical ([CH2]C), 325.2
C-C: C#CC1CCN([CH2])C1 + methyl radical ([CH3]), 342.8
C-H: C#C[C]1CCN(CC)C1 + hydrogen atom ([H]), 358.4
C-H: C#CC1C[CH]N(CC)C1 + hydrogen atom ([H]), 380.3
C-H: C#CC1[CH]N(CC)CC1 + hydrogen atom ([H]), 384.6
C-H: C#CC1CCN([CH]C)C1 + hydrogen atom ([H]), 385.6
C-H: C#CC1[CH]CN(CC)C1 + hydrogen atom ([H]), 412.1
C-H: C#CC1CCN(C[CH2])C1 + hydrogen atom ([H]), 424.7
C-C: [C]#C + CCN1C[CH]CC1, 512.6
C-H: [C]#CC1CCN(CC)C1 + hydrogen atom ([H]), 557.2

**C#CC1CCN(Cl)C1**

Cl-N: C#CC1CC[N]C1 + chlorine atom ([Cl]), 229.9
C-H: C#C[C]1CCN(Cl)C1 + hydrogen atom ([H]), 359.9
C-H: C#CC1[CH]CN(Cl)C1 + hydrogen atom ([H]), 413.8
C-C: [C]#C + ClN1C[CH]CC1, 511.1
C-H: [C]#CC1CCN(Cl)C1 + hydrogen atom ([H]), 558.4

**C#CC1CCN(F)C1**

F-N: C#CC1CC[N]C1 + fluorine atom ([F]), 288.5
C-H: C#C[C]1CCN(F)C1 + hydrogen atom ([H]), 360.8
C-H: C#CC1[CH]CN(F)C1 + hydrogen atom ([H]), 414.3
C-C: [C]#C + FN1C[CH]CC1, 512.6
C-H: [C]#CC1CCN(F)C1 + hydrogen atom ([H]), 557.9

**C#CC1CCN(N)C1**

N-N: C#CC1CC[N]C1 + amino radical ([NH2]), 252.3
N-H: C#CC1CCN([NH])C1 + hydrogen atom ([H]), 337.6
C-H: C#C[C]1CCN(N)C1 + hydrogen atom ([H]), 358.6
C-H: C#CC1C[CH]N(N)C1 + hydrogen atom ([H]), 382.4
C-H: C#CC1[CH]N(N)CC1 + hydrogen atom ([H]), 385.1
C-H: C#CC1[CH]CN(N)C1 + hydrogen atom ([H]), 412.7
C-C: [C]#C + NN1C[CH]CC1, 512.2
C-H: [C]#CC1CCN(N)C1 + hydrogen atom ([H]), 557.4

**C#CC1CCN(O)C1**

N-O: C#CC1CC[N]C1 + hydroxyl radical ([OH]), 250.5
O-H: C#CC1CCN([O])C1 + hydrogen atom ([H]), 309.0
C-H: C#C[C]1CCN(O)C1 + hydrogen atom ([H]), 361.0
C-H: C#CC1C[CH]N(O)C1 + hydrogen atom ([H]), 392.7
C-H: C#CC1[CH]N(O)CC1 + hydrogen atom ([H]), 396.0
C-H: C#CC1[CH]CN(O)C1 + hydrogen atom ([H]), 413.9
C-C: [C]#C + ON1C[CH]CC1, 514.5
C-H: [C]#CC1CCN(O)C1 + hydrogen atom ([H]), 556.5

**C#CC1CCN(S)C1**

N-S: C#CC1CC[N]C1 + sulfanyl radical ([SH]), 248.4
S-H: C#CC1CCN([S])C1 + hydrogen atom ([H]), 288.3
C-H: C#C[C]1CCN(S)C1 + hydrogen atom ([H]), 359.2
C-H: C#CC1C[CH]N(S)C1 + hydrogen atom ([H]), 384.6
C-H: C#CC1[CH]N(S)CC1 + hydrogen atom ([H]), 388.0
C-H: C#CC1[CH]CN(S)C1 + hydrogen atom ([H]), 413.0
C-C: [C]#C + SN1C[CH]CC1, 511.5
C-H: [C]#CC1CCN(S)C1 + hydrogen atom ([H]), 558.0